Car of single atoms of H, Na and O, Na8H8O9, calculated

Start (Å):
O (-6.14, 0.06, -0.01); Na (-2.60, -0.07, -0.08); O (-0.81, 0.02, -0.02); H (1.04, -0.13, -0.09); Na (2.94, -0.03, -0.06); O (4.69, 0.05, -0.08); H (6.22, 0.30, -0.03); Na (6.25, 2.09, 0.04); O (4.60, 2.49, -0.01); H (2.98, 2.70, -0.11); Na (2.37, 4.42, 0.01); O (0.78, 5.02, 0.14); H (-1.13, 5.07, -0.05); Na (-2.68, 4.60, 0.07); O (-3.43, 3.05, -0.03); H (-5.10, 2.56, 0.05); Na (-6.25, 1.77, -0.13); O (-2.10, -1.80, -0.05); H (-5.46, -1.88, -0.04); Na (-4.67, -3.46, -0.00); O (-2.83, -3.34, -0.02); H (5.49, -1.94, -0.01); Na (2.04, -1.97, -0.06); O (2.90, -3.28, -0.10); H (4.59, -3.39, -0.03)

Relaxed: Na8H8O9
Energy released: 5157 kJ/mol, ±2%